Bond dissociation enthalpy by substituent, calculated (isolated molecules, 298.15 K, ±0.5 kcal/mol)

| substituent | molecule | product | bond dissociation enthalpy (kcal/mol) |
| --- | --- | --- | --- |
| tert-butyl | CC(=O)Nc1ccc(C(C)(C)C)cc1 | CC(=O)Nc1[c]cc(C(C)(C)C)cc1 + [H] | 112.6 |
| hydroxymethyl | CC(=O)Nc1ccc(CO)cc1 | CC(=O)Nc1[c]cc(CO)cc1 + [H] | 112.7 |
| methoxy | COc1ccc(NC(C)=O)cc1 | COc1c[c]c(NC(C)=O)cc1 + [H] | 112.8 |
| hydroxy | CC(=O)Nc1ccc(O)cc1 | CC(=O)Nc1[c]cc(O)cc1 + [H] | 112.9 |
| methoxycarbonyl | COC(=O)c1ccc(NC(C)=O)cc1 | COC(=O)c1c[c]c(NC(C)=O)cc1 + [H] | 113.2 |

| substituent | molecule | product | bond dissociation enthalpy (kcal/mol) |
| --- | --- | --- | --- |
| methyl | CCNC(=O)NCC1CC1 | CCN[C]=O + [NH]CC1CC1 | 93.6 |
| vinyl | C=CCNC(=O)NCC1CC1 | C=CCN[C]=O + [NH]CC1CC1 | 94.1 |
| methoxycarbonyl | COC(=O)CNC(=O)NCC1CC1 | COC(=O)CN[C]=O + [NH]CC1CC1 | 94.8 |
| formyl | O=CCNC(=O)NCC1CC1 | O=[C]NCC=O + [NH]CC1CC1 | 95.1 |
| dimethylamino | CN(C)CNC(=O)NCC1CC1 | CN(C)CN[C]=O + [NH]CC1CC1 | 95.4 |

| substituent | molecule | product | bond dissociation enthalpy (kcal/mol) |
| --- | --- | --- | --- |
| isopropyl | CSCNCC(C)C | CSC[N]CC(C)C + [H] | 94.2 |
| amino | CSCNCN | CSC[N]CN + [H] | 95.4 |
| trifluoromethyl | CSCNCC(F)(F)F | CSC[N]CC(F)(F)F + [H] | 96.0 |
| dimethylamino | CSCNCN(C)C | CSC[N]CN(C)C + [H] | 96.2 |
| mercapto | CSCNCS | CSC[N]CS + [H] | 96.7 |